# Bonds broken and formed, computed (gas phase, 298.15 K, bond dissociation enthalpies in kcal/mol, ±0.5 kcal/mol)

CC(CBr)CC(N)=O + O -> CC(O)CC(N)=O + CBr
Broken: C-C in CC(CBr)CC(N)=O 90.1, O-H in O 118.6
Formed: C-O in CC(O)CC(N)=O 98.5, C-H in CBr 100.6
ΔH = 208.7 - 199.1 = 9.6 kcal/mol

CC(CBr)CC=O + Br -> O=CCC(Br)CBr + C
Broken: C-C in CC(CBr)CC=O 86.9, Br-H in Br 87.2
Formed: C-Br in O=CCC(Br)CBr 66.4, C-H in C 104.7
ΔH = 174.1 - 171.1 = 3.0 kcal/mol

CC(CBr)CCO + S -> OCCS + CCCBr
Broken: C-C in CC(CBr)CCO 85.3, S-H in S 90.9
Formed: C-S in OCCS 76.5, C-H in CCCBr 95.6
ΔH = 176.2 - 172.1 = 4.1 kcal/mol

CC(CC#N)CC1CC1 + BrBr -> N#CCC(Br)CC1CC1 + CBr
Broken: C-C in CC(CC#N)CC1CC1 90.0, Br-Br in BrBr 46.0
Formed: C-Br in N#CCC(Br)CC1CC1 71.0, C-Br in CBr 70.2
ΔH = 136.0 - 141.2 = -5.2 kcal/mol

CC(CC#N)CCN + F -> CC(CF)CC#N + CN
Broken: C-C in CC(CC#N)CCN 82.9, F-H in F 136.3
Formed: C-F in CC(CF)CC#N 113.5, C-H in CN 92.7
ΔH = 219.2 - 206.2 = 13.0 kcal/mol